Bond lengths and angles, calculated (isolated molecules, atoms numbered as in the SMILES, hydrogens last)

COC/C=C/C=N/CN

bond: length (Å)
- C1-O2: 1.412
- O2-C3: 1.414
- C3-C4: 1.497
- C4=C5: 1.338
- C5-C6: 1.456
- C6=N7: 1.274
- N7-C8: 1.459
- C8-N9: 1.445
- C1-H10: 1.093
- C1-H11: 1.086
- C1-H12: 1.094
- C3-H13: 1.090
- C3-H14: 1.096
- C4-H15: 1.086
- C5-H16: 1.084
- C6-H17: 1.097
- C8-H18: 1.089
- C8-H19: 1.096
- N9-H20: 1.012
- N9-H21: 1.012

angle: value (degrees)
- C1-O2-C3: 112.3
- O2-C3-C4: 112.2
- C3-C4-C5: 124.3
- C4-C5-C6: 122.3
- C5-C6-N7: 121.7
- C6-N7-C8: 116.6
- N7-C8-N9: 113.0

COC/C=C\C=N/CN

bond: length (Å)
- C1-O2: 1.409
- O2-C3: 1.410
- C3-C4: 1.494
- C4=C5: 1.341
- C5-C6: 1.463
- C6=N7: 1.278
- N7-C8: 1.463
- C8-N9: 1.443
- C1-H10: 1.086
- C1-H11: 1.094
- C1-H12: 1.094
- C3-H13: 1.099
- C3-H14: 1.095
- C4-H15: 1.083
- C5-H16: 1.081
- C6-H17: 1.087
- C8-H18: 1.092
- C8-H19: 1.092
- N9-H20: 1.012
- N9-H21: 1.012

angle: value (degrees)
- C1-O2-C3: 111.3
- O2-C3-C4: 107.5
- C3-C4-C5: 126.9
- C4-C5-C6: 124.2
- C5-C6-N7: 127.3
- C6-N7-C8: 119.0
- N7-C8-N9: 113.1

N#C[C@@H](O)/C=C\C(=O)C(=O)O

bond: length (Å)
- N1#C2: 1.156
- C2-C3: 1.481
- C3-O4: 1.401
- C3-C5: 1.520
- C5=C6: 1.342
- C6-C7: 1.463
- C7=O8: 1.221
- C7-C9: 1.536
- C9=O10: 1.198
- C9-O11: 1.328
- C3-H12: 1.088
- O4-H13: 0.967
- C5-H14: 1.082
- C6-H15: 1.080
- O11-H16: 0.970

angle: value (degrees)
- N1-C2-C3: 179.4
- C2-C3-O4: 112.3
- C2-C3-C5: 109.9
- O4-C3-C5: 113.9
- C3-C5-C6: 127.2
- C5-C6-C7: 124.7
- C6-C7-O8: 126.0
- C6-C7-C9: 116.4
- O8-C7-C9: 117.6
- C7-C9-O10: 122.5
- C7-C9-O11: 113.1
- O10-C9-O11: 124.4

O=S(=O)(N[C@@H]1CCC[C@@H]2COCC[C@@H]2C1)[C@H]1CCCc2ncoc21

bond: length (Å)
- O1=S2: 1.430
- S2=O3: 1.428
- S2-N4: 1.627
- N4-C5: 1.472
- C5-C6: 1.525
- C6-C7: 1.527
- C7-C8: 1.529
- C8-C9: 1.532
- C9-C10: 1.525
- C10-O11: 1.412
- O11-C12: 1.417
- C12-C13: 1.516
- C13-C14: 1.533
- C14-C15: 1.535
- S2-C16: 1.797
- C16-C17: 1.537
- C17-C18: 1.530
- C18-C19: 1.531
- C19-C20: 1.487
- C20:N21: 1.392
- N21:C22: 1.291
- C22:O23: 1.352
- O23:C24: 1.369
- C15-C5: 1.527
- C24-C16: 1.481
- C14-C9: 1.536
- C24:C20: 1.350
- N4-H25: 1.010
- C5-H26: 1.091
- C6-H27: 1.091
- C6-H28: 1.097
- C7-H29: 1.091
- C7-H30: 1.093
- C8-H31: 1.096
- C8-H32: 1.091
- C9-H33: 1.094
- C10-H34: 1.090
- C10-H35: 1.100
- C12-H36: 1.099
- C12-H37: 1.088
- C13-H38: 1.092
- C13-H39: 1.093
- C14-H40: 1.095
- C15-H41: 1.094
- C15-H42: 1.093
- C16-H43: 1.094
- C17-H44: 1.087
- C17-H45: 1.093
- C18-H46: 1.089
- C18-H47: 1.092
- C19-H48: 1.090
- C19-H49: 1.093
- C22-H50: 1.075

angle: value (degrees)
- O1-S2-O3: 121.2
- O1-S2-N4: 106.7
- O1-S2-C16: 106.8
- O3-S2-N4: 110.1
- O3-S2-C16: 106.9
- N4-S2-C16: 103.7
- S2-N4-C5: 121.6
- N4-C5-C6: 109.3
- N4-C5-C15: 109.1
- C6-C5-C15: 115.6
- C5-C6-C7: 116.4
- C6-C7-C8: 113.5
- C7-C8-C9: 116.2
- C8-C9-C10: 108.5

CC(C)O[C@@H](N(CCl)c1ncon1)S(=O)(=O)Nc1ccnnn1

bond: length (Å)
- C1-C2: 1.515
- C2-C3: 1.509
- C2-O4: 1.448
- O4-C5: 1.381
- C5-N6: 1.433
- N6-C7: 1.429
- C7-Cl8: 1.796
- N6-C9: 1.369
- C9:N10: 1.374
- N10:C11: 1.291
- C11:O12: 1.326
- O12:N13: 1.407
- C5-S14: 1.824
- S14=O15: 1.422
- S14=O16: 1.419
- S14-N17: 1.653
- N17-C18: 1.392
- C18:C19: 1.389
- C19:C20: 1.377
- C20:N21: 1.341
- N21:N22: 1.316
- N22:N23: 1.321
- N13:C9: 1.312
- N23:C18: 1.338
- C1-H24: 1.089
- C1-H25: 1.089
- C1-H26: 1.090
- C2-H27: 1.096
- C3-H28: 1.088
- C3-H29: 1.088
- C3-H30: 1.089
- C5-H31: 1.094
- C7-H32: 1.083
- C7-H33: 1.084
- C11-H34: 1.076
- N17-H35: 1.013
- C19-H36: 1.078
- C20-H37: 1.080

angle: value (degrees)
- C1-C2-C3: 112.8
- C1-C2-O4: 111.3
- C3-C2-O4: 105.7
- C2-O4-C5: 114.3
- O4-C5-N6: 113.5
- O4-C5-S14: 106.0
- N6-C5-S14: 112.4
- C5-N6-C7: 121.0
- C5-N6-C9: 118.7
- C7-N6-C9: 119.7
- N6-C7-Cl8: 113.4
- N6-C9-N10: 121.4
- N6-C9-N13: 123.3
- N10-C9-N13: 115.3

CN(C)[C@@](O)(C#N)CN

bond: length (Å)
- C1-N2: 1.459
- N2-C3: 1.462
- N2-C4: 1.458
- C4-O5: 1.396
- C4-C6: 1.492
- C6#N7: 1.157
- C4-C8: 1.535
- C8-N9: 1.455
- C1-H10: 1.087
- C1-H11: 1.087
- C1-H12: 1.098
- C3-H13: 1.084
- C3-H14: 1.098
- C3-H15: 1.088
- O5-H16: 0.970
- C8-H17: 1.091
- C8-H18: 1.088
- N9-H19: 1.011
- N9-H20: 1.009

angle: value (degrees)
- C1-N2-C3: 109.4
- C1-N2-C4: 113.9
- C3-N2-C4: 111.7
- N2-C4-O5: 110.1
- N2-C4-C6: 111.1
- N2-C4-C8: 110.8
- O5-C4-C6: 107.2
- O5-C4-C8: 108.4
- C6-C4-C8: 109.1
- C4-C6-N7: 174.2
- C4-C8-N9: 106.6